A distorted molecule: calculated positions (Å) and forces (eV/Å, ±0.009); atoms in the order of the SMILES, hydrogens last

C=CO[C@H](/C=C\SC)CC(=O)O

Energy above the relaxed shape: 0.559 eV

24
positions, forces
C 0.764 -2.540 1.188 -1.835 -1.147 -0.736
C -0.130 -2.210 0.237 1.189 0.486 0.483
O -0.095 -1.100 -0.551 -0.476 -0.128 0.020
C 0.971 -0.189 -0.351 0.937 -0.695 0.440
C 0.834 0.577 0.966 3.149 -1.289 -2.753
C -0.285 0.956 1.441 -4.000 2.441 3.679
S -1.932 0.670 0.886 0.750 -1.220 -1.201
C -2.808 1.709 1.964 -2.598 1.481 0.149
C 0.975 0.696 -1.575 -2.033 1.372 0.429
C 1.254 -0.026 -2.836 -0.003 -1.087 -0.200
O 2.018 -0.971 -2.908 -0.744 1.083 -0.500
O 0.522 0.467 -3.887 1.026 -0.530 0.834
H 0.597 -3.496 1.672 0.093 0.222 0.039
H 1.578 -1.963 1.491 1.040 0.795 0.265
H -0.976 -2.821 -0.002 -0.227 -0.184 -0.112
H 1.917 -0.775 -0.355 -0.412 0.325 0.119
H 1.758 0.883 1.428 0.112 -0.029 0.199
H -0.330 1.560 2.419 0.325 -0.916 -1.523
H -2.560 2.765 1.805 -0.020 -0.242 0.110
H -3.948 1.623 1.758 1.964 -0.062 0.071
H -2.697 1.463 3.001 0.263 -0.211 0.569
H 1.706 1.481 -1.474 0.430 0.312 0.129
H -0.031 1.227 -1.640 1.201 -0.688 0.000
H 0.855 -0.051 -4.624 -0.133 -0.089 -0.509

Bond to hydrogen, length, relaxed length, force on H away from its neighbour:
C1–H13 1.084 1.078 -0.193
C1–H14 1.043 1.078 1.329
C2–H15 1.071 1.081 0.309
C4–H16 1.113 1.092 -0.522
C5–H17 1.077 1.084 0.173
C6–H18 1.150 1.084 -1.788
C8–H19 1.096 1.086 -0.254
C8–H20 1.162 1.086 -1.935
C8–H21 1.072 1.087 0.626
C9–H22 1.077 1.091 0.531
C9–H23 1.139 1.087 -1.381
O12–H24 0.960 0.966 0.392